## Computed conformers (gas phase, atoms numbered as in the SMILES, hydrogens last, from a machine-learned potential, ±0.4 kJ/mol)

### CC(C)(C)[C@]1(CC[C@H]2CC[C@@](F)(S(C)(=O)=O)C2)CCCC[C@@H]1Br

conformer: shape, energy above the lowest (kJ/mol)
- 1: C1-C2-C5-C6 34°; C2-C5-C6-C7 66°; C5-C6-C7-C8 174°; C6-C7-C8-C9 180°; C10-C11-S13-C14 -70°; C2 on C5 equatorial; C6 on C5 axial; Br23 on C22 axial, 0.00
- 2: C1-C2-C5-C6 -86°; C2-C5-C6-C7 67°; C5-C6-C7-C8 173°; C6-C7-C8-C9 65°; C10-C11-S13-C14 -177°; C2 on C5 equatorial; C6 on C5 axial; Br23 on C22 axial, 1.08
- 3: C1-C2-C5-C6 152°; C2-C5-C6-C7 67°; C5-C6-C7-C8 174°; C6-C7-C8-C9 63°; C10-C11-S13-C14 -71°; C2 on C5 equatorial; C6 on C5 axial; Br23 on C22 axial, 1.18
- 4: C1-C2-C5-C6 152°; C2-C5-C6-C7 66°; C5-C6-C7-C8 169°; C6-C7-C8-C9 -66°; C10-C11-S13-C14 -178°; C2 on C5 equatorial; C6 on C5 axial; Br23 on C22 axial, 5.50
- 5: C1-C2-C5-C6 -77°; C2-C5-C6-C7 -89°; C5-C6-C7-C8 -177°; C6-C7-C8-C9 179°; C10-C11-S13-C14 -69°; C2 on C5 equatorial; C6 on C5 axial; Br23 on C22 axial, 7.55

### CC(C)(C)[C@]1(CC[C@@H]2CC[C@](F)(S(C)(=O)=O)C2)CCCC[C@H]1Br

- 1: C1-C2-C5-C6 -154°; C2-C5-C6-C7 -67°; C5-C6-C7-C8 -175°; C6-C7-C8-C9 -178°; C10-C11-S13-C14 66°; C2 on C5 equatorial; C6 on C5 axial; Br23 on C22 equatorial, 0.00
- 2: C1-C2-C5-C6 -44°; C2-C5-C6-C7 87°; C5-C6-C7-C8 -179°; C6-C7-C8-C9 -177°; C10-C11-S13-C14 177°; C2 on C5 equatorial; C6 on C5 axial; Br23 on C22 equatorial, 7.90
- 3: C1-C2-C5-C6 171°; C2-C5-C6-C7 -87°; C5-C6-C7-C8 173°; C6-C7-C8-C9 -70°; C10-C11-S13-C14 63°; C2 on C5 equatorial; C6 on C5 axial; Br23 on C22 equatorial, 7.92
- 4: C1-C2-C5-C6 -74°; C2-C5-C6-C7 174°; C5-C6-C7-C8 174°; C6-C7-C8-C9 -178°; C10-C11-S13-C14 179°, 17.23
- 5: C1-C2-C5-C6 165°; C2-C5-C6-C7 173°; C5-C6-C7-C8 177°; C6-C7-C8-C9 -68°; C10-C11-S13-C14 177°, 18.09